Electron affinities of radicals (computed, gas phase, 298.15 K, ±0.6 kcal/mol):

radical: anion | electron affinity (kcal/mol)
CC(C[O])C1CNc2nnc(B(O)O)nc2C1: CC(C[O-])C1CNc2nnc(B(O)O)nc2C1 | 61.3
CC(CO)C1C[N]c2nnc(B(O)O)nc2C1: CC(CO)C1C[N-]c2nnc(B(O)O)nc2C1 | 66.9
CC(CO)C1CNc2nnc(B([O])O)nc2C1: CC(CO)C1CNc2nnc(B([O-])O)nc2C1 | 70.3
CC(C[O])N(Cc1nscc1N)c1ccc2nscc2c1C(=O)O: CC(C[O-])N(Cc1nscc1N)c1ccc2nscc2c1C(=O)O | 64.0
CC(CO)N(Cc1nscc1[NH])c1ccc2nscc2c1C(=O)O: CC(CO)N(Cc1nscc1[NH-])c1ccc2nscc2c1C(=O)O | 55.8
CC(CO)N(Cc1nscc1N)c1ccc2nscc2c1C([O])=O: CC(CO)N(Cc1nscc1N)c1ccc2nscc2c1C(=O)[O-] | 91.7
CC(C[O])Oc1nc(NO)cnc1Br: CC(C[O-])Oc1nc(NO)cnc1Br | 54.2
CC(CO)Oc1nc([N]O)cnc1Br: CC(CO)Oc1nc([N-]O)cnc1Br | 58.2
CC(CO)Oc1nc(N[O])cnc1Br: CC(CO)Oc1nc(N[O-])cnc1Br | 46.7
CC(C[O])c1cnno1: CC(C[O-])c1cnno1 | 59.7
CC(C[O])n1cccn1: CC(C[O-])n1cccn1 | 56.3
CC(CP(C)C)c1cc(OC2=C[N]C=C2)c([N+](=O)[O-])c(Cl)c1O: CC(CP(C)C)c1cc(Oc2cc[n-]c2)c([N+](=O)[O-])c(Cl)c1O | 62.5
CC(CP(C)C)c1cc(Oc2cc[nH]c2)c([N+](=O)[O-])c(Cl)c1[O]: CC(CP(C)C)c1cc(Oc2cc[nH]c2)c([N+](=O)[O-])c(Cl)c1[O-] | 68.0